**Calculated tautomeric equilibria (isolated molecules, 298.15 K, from a machine-learned potential, ±0.6 kcal/mol)**

| tautomer A | tautomer B | ΔH (A to B) (kcal/mol) | ΔG (A to B) (kcal/mol) |
| --- | --- | --- | --- |
| CC(=O)NCOc1cccc(CN)c1 | CC(O)=NCOc1cccc(CN)c1 | 12.8 | 13.3 |
| CC(=O)NCOc1cccc(CN)c1 | C=C(O)NCOc1cccc(CN)c1 | 27.2 | 27.3 |